Enthalpies of homolysis (calculated, gas phase, 298.15 K, ±0.02 eV):

O=C1CCCC1[N+](=O)[O-]:

| bond | radicals formed | enthalpy of homolysis (eV) |
| --- | --- | --- |
| C-H | O=C1[CH]CCC1[N+](=O)[O-] + [H] | 3.928 |
| C-H | O=C1C[CH]CC1[N+](=O)[O-] + [H] | 4.289 |
| C-H | O=C1CC[CH]C1[N+](=O)[O-] + [H] | 4.268 |
| C-H | O=C1CCC[C]1[N+](=O)[O-] + [H] | 4.072 |
| C-N | O=C1[CH]CCC1 + O=[N+][O-] | 2.161 |

O=C=NCO:

| bond | radicals formed | enthalpy of homolysis (eV) |
| --- | --- | --- |
| C-N | [N]=C=O + [CH2]O | 3.903 |
| C-O | [CH2]N=C=O + [OH] | 3.887 |
| C-H | O=C=N[CH]O + [H] | 3.953 |
| O-H | [O]CN=C=O + [H] | 4.516 |

N#Cc1cc(F)on1:

| bond | radicals formed | enthalpy of homolysis (eV) |
| --- | --- | --- |
| C-C | [C]#N + Fc1c[c]no1 | 5.691 |
| C-F | N#Cc1c[c]on1 + [F] | 5.599 |
| C-H | N#Cc1[c]c(F)on1 + [H] | 5.403 |

OCC=Cc1cccc(Cc2ccccc2)c1:

| bond | radicals formed | enthalpy of homolysis (eV) |
| --- | --- | --- |
| C-O | [OH] + [CH2]C=Cc1cccc(Cc2ccccc2)c1 | 3.247 |
| C-C | [CH2]O + [CH]=Cc1cccc(Cc2ccccc2)c1 | 4.254 |
| C-C | [CH]=CCO + [c]1cccc(Cc2ccccc2)c1 | 5.070 |
| C-C | OCC=Cc1c[c]ccc1 + [CH2]c1ccccc1 | 3.940 |
| C-C | [CH2]c1cccc(C=CCO)c1 + [c]1ccccc1 | 3.942 |
| O-H | [O]CC=Cc1cccc(Cc2ccccc2)c1 + [H] | 4.584 |
| C-H | O[CH]C=Cc1cccc(Cc2ccccc2)c1 + [H] | 3.299 |
| C-H | OC[C]=Cc1cccc(Cc2ccccc2)c1 + [H] | 4.757 |
| C-H | OCC=[C]c1cccc(Cc2ccccc2)c1 + [H] | 4.518 |
| C-H | OCC=Cc1[c]ccc(Cc2ccccc2)c1 + [H] | 4.908 |
| C-H | OCC=Cc1c[c]cc(Cc2ccccc2)c1 + [H] | 4.880 |
| C-H | OCC=Cc1cc[c]c(Cc2ccccc2)c1 + [H] | 4.893 |
| C-H | OCC=Cc1cccc([CH]c2ccccc2)c1 + [H] | 3.602 |
| C-H | OCC=Cc1cccc(Cc2[c]cccc2)c1 + [H] | 4.892 |
| C-H | OCC=Cc1cccc(Cc2c[c]ccc2)c1 + [H] | 4.880 |
| C-H | OCC=Cc1cccc(Cc2cc[c]cc2)c1 + [H] | 4.898 |
| C-H | OCC=Cc1[c]c(Cc2ccccc2)ccc1 + [H] | 4.876 |